Distorted molecules: calculated positions (Å) and forces (eV/Å, ±0.009); atoms in the order of the SMILES, hydrogens last

CS[C@H](O)/C=C/c1ccco1

Energy above the relaxed shape: 7.108 eV

| atom | x (Å) | y (Å) | z (Å) | Fx (eV/Å) | Fy (eV/Å) | Fz (eV/Å) |
| --- | --- | --- | --- | --- | --- | --- |
| C1 | -0.306 | 0.244 | 3.004 | -7.436 | -4.647 | -2.373 |
| S2 | -2.016 | 1.190 | 2.621 | 2.514 | -0.643 | -0.875 |
| C3 | -2.210 | 0.623 | 0.841 | 10.614 | -11.635 | 6.449 |
| O4 | -2.529 | -0.900 | 0.921 | -4.760 | 2.281 | 3.249 |
| C5 | -0.999 | 0.666 | 0.038 | -3.616 | -3.067 | 2.242 |
| C6 | -0.364 | -0.377 | -0.413 | 0.425 | -1.952 | -1.796 |
| C7 | 0.669 | -0.103 | -1.359 | 5.670 | -4.942 | -1.837 |
| C8 | 1.646 | -1.156 | -2.001 | -6.814 | -2.713 | 2.009 |
| C9 | 2.573 | -0.517 | -2.788 | 0.084 | 0.927 | 1.822 |
| C10 | 2.428 | 0.783 | -2.397 | -0.830 | 1.548 | 0.699 |
| O11 | 1.341 | 1.059 | -1.536 | 0.400 | -0.875 | -1.331 |
| H12 | 0.502 | 0.430 | 2.452 | 2.917 | 1.323 | -1.889 |
| H13 | -0.736 | -0.975 | 2.749 | 1.601 | 3.581 | 0.624 |
| H14 | -0.372 | 0.312 | 3.996 | 0.801 | 0.410 | 3.841 |
| H15 | -2.901 | 1.092 | 0.617 | -11.835 | 7.756 | -4.637 |
| H16 | -3.525 | -0.920 | 1.709 | 4.554 | 0.099 | -3.541 |
| H17 | -0.749 | 1.593 | 0.034 | 2.633 | 5.763 | -1.199 |
| H18 | -0.720 | -1.466 | -0.314 | 0.615 | 2.078 | -0.112 |
| H19 | 1.292 | -2.398 | -2.020 | 1.301 | 3.966 | 0.019 |
| H20 | 3.407 | -1.036 | -3.189 | 0.449 | 0.256 | -0.788 |
| H21 | 2.953 | 1.690 | -2.513 | 0.715 | 0.485 | -0.577 |

CC(=O)c1cc([C@H]2CO2)no1

Energy above the relaxed shape: 5.230 eV

| atom | x (Å) | y (Å) | z (Å) | Fx (eV/Å) | Fy (eV/Å) | Fz (eV/Å) |
| --- | --- | --- | --- | --- | --- | --- |
| C1 | -2.626 | -2.330 | 0.604 | 3.556 | -4.850 | -7.263 |
| C2 | -1.211 | -2.020 | -0.361 | -3.308 | 0.224 | 6.484 |
| O3 | -0.625 | -2.951 | -0.809 | 1.176 | 0.787 | -1.467 |
| C4 | -0.782 | -0.598 | 0.147 | 2.350 | -4.439 | -3.953 |
| C5 | 0.390 | -0.090 | -0.363 | 1.214 | -5.455 | -4.609 |
| C6 | 0.454 | 1.153 | -0.051 | -5.981 | 3.185 | 6.607 |
| C7 | 1.229 | 2.270 | -0.108 | 8.438 | 1.215 | -2.721 |
| C8 | 2.896 | 2.081 | -0.133 | -7.114 | -6.956 | -3.934 |
| O9 | 2.080 | 2.266 | -1.401 | -0.240 | 0.919 | 3.072 |
| N10 | -0.635 | 1.364 | 0.867 | 0.730 | 1.637 | -0.434 |
| O11 | -1.431 | 0.202 | 0.930 | 1.444 | 1.239 | -0.686 |
| H12 | -2.351 | -2.409 | 1.526 | 1.398 | 0.614 | 5.550 |
| H13 | -3.139 | -1.627 | 0.157 | -3.841 | 3.366 | -0.891 |
| H14 | -2.813 | -3.383 | 0.243 | -0.555 | 1.266 | 0.293 |
| H15 | 1.038 | -0.504 | -1.208 | -1.166 | -0.078 | 1.635 |
| H16 | 1.052 | 3.215 | 0.321 | -1.007 | 0.821 | 0.049 |
| H17 | 3.289 | 1.004 | -0.221 | -0.649 | 1.786 | 0.841 |
| H18 | 3.527 | 2.776 | 0.066 | 3.555 | 4.721 | 1.426 |

COC(=O)NC(=O)NOC(F)(F)F

Energy above the relaxed shape: 4.458 eV

| atom | x (Å) | y (Å) | z (Å) | Fx (eV/Å) | Fy (eV/Å) | Fz (eV/Å) |
| --- | --- | --- | --- | --- | --- | --- |
| C1 | 2.107 | 1.867 | -2.447 | 12.559 | -4.578 | 5.704 |
| O2 | 1.817 | 1.812 | -1.060 | 0.463 | 0.396 | 4.221 |
| C3 | 0.891 | 0.924 | -0.619 | -2.381 | 0.519 | -4.842 |
| O4 | 0.258 | 0.384 | -1.538 | 0.246 | -1.128 | 1.575 |
| N5 | 0.481 | 0.949 | 0.689 | 4.929 | 2.659 | -3.002 |
| C6 | -0.468 | 0.250 | 1.314 | 1.142 | 4.579 | 4.723 |
| O7 | -0.717 | 0.674 | 2.436 | -1.027 | -0.881 | -0.167 |
| N8 | -0.848 | -0.825 | 0.753 | -4.708 | -4.518 | -7.115 |
| O9 | -2.294 | -1.072 | 1.029 | 3.076 | -3.368 | 2.400 |
| C10 | -2.095 | -2.458 | 1.686 | -4.762 | 2.171 | -8.125 |
| F11 | -3.287 | -2.728 | 2.110 | -0.660 | -0.725 | 0.168 |
| F12 | -1.243 | -2.598 | 2.486 | 5.272 | 0.607 | 6.930 |
| F13 | -1.655 | -3.286 | 0.678 | -1.696 | 0.229 | -0.374 |
| H14 | 1.365 | 2.197 | -2.838 | -8.368 | 3.643 | -5.877 |
| H15 | 3.165 | 2.440 | -2.514 | -2.996 | -0.273 | 0.137 |
| H16 | 2.567 | 0.867 | -2.624 | -1.477 | 0.418 | -1.093 |
| H17 | 1.024 | 1.678 | 1.151 | -0.785 | -0.600 | 0.818 |
| H18 | -0.897 | -0.893 | -0.414 | 1.173 | 0.849 | 3.919 |

COc1ccc(-c2ccc(C(F)F)s2)cc1

Energy above the relaxed shape: 1.892 eV

| atom | x (Å) | y (Å) | z (Å) | Fx (eV/Å) | Fy (eV/Å) | Fz (eV/Å) |
| --- | --- | --- | --- | --- | --- | --- |
| C1 | -3.923 | 0.175 | -3.241 | 0.011 | 0.017 | 0.003 |
| O2 | -3.785 | -0.484 | -1.997 | 0.004 | 0.010 | -0.005 |
| C3 | -2.603 | -0.331 | -1.348 | -0.013 | -0.011 | 0.007 |
| C4 | -2.496 | -0.987 | -0.119 | 0.036 | 0.025 | -0.009 |
| C5 | -1.331 | -0.894 | 0.618 | 0.028 | -0.010 | 0.033 |
| C6 | -0.244 | -0.137 | 0.158 | 0.133 | 0.005 | -0.079 |
| C7 | 0.978 | -0.039 | 0.961 | 0.450 | 0.078 | -0.333 |
| C8 | 1.101 | -0.089 | 2.327 | 1.630 | 0.159 | 0.464 |
| C9 | 2.444 | 0.044 | 2.762 | 1.988 | 0.355 | -3.476 |
| C10 | 3.495 | 0.220 | 1.517 | -10.900 | -1.503 | 6.419 |
| C11 | 4.788 | 0.352 | 1.837 | 4.826 | 0.565 | -0.595 |
| F12 | 5.211 | 1.476 | 1.195 | 1.265 | 0.890 | -0.101 |
| F13 | 5.448 | -0.685 | 1.251 | 1.253 | -0.563 | -0.031 |
| S14 | 2.516 | 0.158 | 0.208 | -0.478 | 0.001 | -2.218 |
| C15 | -0.365 | 0.509 | -1.068 | -0.035 | 0.041 | -0.072 |
| C16 | -1.531 | 0.417 | -1.826 | 0.025 | -0.012 | 0.003 |
| H17 | -3.815 | 1.255 | -3.129 | -0.007 | -0.010 | 0.001 |
| H18 | -3.191 | -0.189 | -3.964 | 0.011 | -0.007 | 0.001 |
| H19 | -4.922 | -0.054 | -3.592 | -0.016 | -0.006 | 0.000 |
| H20 | -3.333 | -1.573 | 0.229 | -0.015 | -0.005 | 0.010 |
| H21 | -1.251 | -1.427 | 1.556 | -0.008 | 0.000 | -0.010 |
| H22 | 0.256 | -0.188 | 2.991 | 0.030 | -0.002 | 0.059 |
| H23 | 2.752 | 0.041 | 3.798 | 0.219 | 0.043 | -0.081 |
| H24 | 5.106 | 0.412 | 2.877 | -0.425 | -0.062 | -0.001 |
| H25 | 0.454 | 1.110 | -1.440 | -0.017 | 0.002 | 0.009 |
| H26 | -1.588 | 0.936 | -2.770 | 0.002 | 0.001 | 0.005 |

CP(C)[C@H]1C(=O)N[C@H]1C(F)(F)F

Energy above the relaxed shape: 0.706 eV

| atom | x (Å) | y (Å) | z (Å) | Fx (eV/Å) | Fy (eV/Å) | Fz (eV/Å) |
| --- | --- | --- | --- | --- | --- | --- |
| C1 | 0.868 | -1.114 | -1.535 | 0.004 | 0.007 | -0.002 |
| P2 | 0.511 | 0.660 | -1.221 | 0.020 | -0.005 | 0.021 |
| C3 | -0.861 | 0.869 | -2.426 | 0.005 | -0.009 | -0.004 |
| C4 | -0.580 | 0.574 | 0.285 | -0.106 | 0.009 | 0.077 |
| C5 | -1.277 | -0.756 | 0.607 | -0.035 | 0.004 | -0.068 |
| O6 | -2.070 | -1.468 | 0.056 | 0.021 | -0.005 | 0.028 |
| N7 | -0.633 | -0.846 | 1.824 | 0.025 | -0.023 | 0.036 |
| C8 | -0.035 | 0.478 | 1.741 | -0.197 | 0.242 | -0.717 |
| C9 | 1.452 | 0.500 | 2.004 | -2.043 | 2.130 | -7.447 |
| F10 | 1.665 | 0.176 | 3.119 | 1.839 | -2.884 | 9.888 |
| F11 | 2.142 | -0.322 | 1.217 | 0.338 | -0.355 | -1.117 |
| F12 | 1.936 | 1.732 | 1.843 | 0.199 | 0.932 | -0.679 |
| H13 | 1.345 | -1.179 | -2.513 | -0.003 | 0.000 | -0.004 |
| H14 | 1.566 | -1.501 | -0.797 | 0.003 | 0.006 | 0.007 |
| H15 | -0.036 | -1.722 | -1.540 | -0.007 | -0.003 | -0.003 |
| H16 | -1.289 | 1.866 | -2.333 | -0.006 | 0.016 | 0.004 |
| H17 | -0.454 | 0.771 | -3.432 | 0.000 | -0.003 | -0.005 |
| H18 | -1.643 | 0.123 | -2.282 | -0.008 | -0.009 | -0.003 |
| H19 | -1.297 | 1.390 | 0.186 | -0.009 | -0.023 | -0.017 |
| H20 | -0.859 | -1.402 | 2.632 | -0.037 | -0.025 | 0.002 |
| H21 | -0.477 | 1.215 | 2.413 | -0.002 | -0.004 | 0.003 |

CP(C)[C@@H]1CC[C@@H](S)CC1

Energy above the relaxed shape: 0.531 eV

| atom | x (Å) | y (Å) | z (Å) | Fx (eV/Å) | Fy (eV/Å) | Fz (eV/Å) |
| --- | --- | --- | --- | --- | --- | --- |
| C1 | -1.696 | -2.584 | 0.271 | -1.336 | 0.377 | -1.403 |
| P2 | -0.744 | -1.577 | -0.954 | -1.590 | -0.006 | -0.094 |
| C3 | 0.486 | -2.797 | -1.400 | 0.531 | -0.300 | -0.290 |
| C4 | 0.168 | -0.521 | 0.195 | 0.238 | 1.104 | -0.547 |
| C5 | -0.800 | 0.365 | 1.003 | -0.319 | -2.332 | 2.023 |
| C6 | -0.162 | 1.591 | 1.529 | 1.860 | 2.025 | -0.463 |
| C7 | 0.187 | 2.585 | 0.334 | -1.667 | -2.070 | 0.027 |
| S8 | 1.525 | 3.572 | 0.832 | 1.384 | 1.325 | -0.162 |
| C9 | 0.405 | 1.745 | -0.923 | 2.270 | -0.148 | -0.812 |
| C10 | 1.118 | 0.387 | -0.615 | 0.343 | 1.749 | 1.878 |
| H11 | -2.520 | -2.004 | 0.701 | 0.347 | -0.005 | 0.057 |
| H12 | -2.187 | -3.417 | -0.251 | 0.255 | 0.145 | 0.048 |
| H13 | -1.067 | -2.975 | 1.016 | 0.808 | -0.478 | 1.137 |
| H14 | 0.992 | -3.183 | -0.537 | 0.301 | -0.363 | 0.555 |
| H15 | 1.227 | -2.359 | -2.041 | 0.455 | 0.370 | -0.310 |
| H16 | 0.084 | -3.619 | -1.974 | -0.405 | -0.189 | -0.001 |
| H17 | 0.771 | -1.123 | 0.852 | 0.164 | -0.359 | 0.522 |
| H18 | -1.118 | -0.266 | 1.902 | 0.111 | 0.786 | -1.123 |
| H19 | -1.702 | 0.591 | 0.461 | -0.377 | 0.129 | -0.397 |
| H20 | -0.754 | 2.171 | 2.221 | -0.407 | -0.157 | 0.343 |
| H21 | 0.805 | 1.382 | 2.050 | -0.709 | -0.152 | -0.288 |
| H22 | -0.672 | 3.211 | 0.155 | -0.352 | 0.255 | 0.075 |
| H23 | 1.581 | 4.413 | -0.256 | -0.085 | -0.562 | 0.672 |
| H24 | -0.497 | 1.528 | -1.459 | -0.734 | 0.043 | -0.105 |
| H25 | 1.055 | 2.338 | -1.618 | -0.554 | -0.518 | 0.400 |
| H26 | 2.013 | 0.641 | 0.049 | -0.907 | -0.397 | -1.020 |
| H27 | 1.463 | -0.087 | -1.502 | 0.373 | -0.271 | -0.723 |